Calculated conformers (isolated molecules, atoms numbered as in the SMILES, hydrogens last, machine-learned potential, ±0.004 eV)

NC(=O)c1cc(S)c(Cl)c2oc(Cc3cnno3)cc12

| conformer | shape | relative energy (eV) |
| --- | --- | --- |
| 1 | H21-N1-C2-O3 160°; N1-C2-C4-C5 -21°; C5-C6-S7-H24 -176°; O11-C12-C13-C14 62°; C12-C13-C14-C15 -4° | 0.000 |
| 2 | H21-N1-C2-O3 160°; N1-C2-C4-C5 -21°; C5-C6-S7-H24 -175°; O11-C12-C13-C14 -67°; C12-C13-C14-C15 -3° | 0.000 |
| 3 | H21-N1-C2-O3 -159°; N1-C2-C4-C5 22°; C5-C6-S7-H24 -175°; O11-C12-C13-C14 -174°; C12-C13-C14-C15 -108° | 0.031 |
| 4 | H21-N1-C2-O3 -158°; N1-C2-C4-C5 22°; C5-C6-S7-H24 178°; O11-C12-C13-C14 -174°; C12-C13-C14-C15 110° | 0.040 |

CN(c1ccccc1)[C@@H]1CCC[C@@]2(C)NCCCC[C@H]12

| conformer | shape | relative energy (eV) |
| --- | --- | --- |
| 1 | C1-N2-C3-C4 99°; C1-N2-C9-C10 -44°; N2 on C9 axial; C14 on C13 axial; N15 on C13 equatorial; C19 on C20 equatorial | 0.000 |
| 2 | C1-N2-C3-C4 76°; C1-N2-C9-C10 -178°; N2 on C9 axial; C14 on C13 axial; N15 on C13 equatorial; C19 on C20 equatorial | 0.020 |
| 3 | C1-N2-C3-C4 103°; C1-N2-C9-C10 -45°; N2 on C9 axial; C14 on C13 axial; N15 on C13 equatorial; C19 on C20 equatorial | 0.023 |
| 4 | C1-N2-C3-C4 -163°; C1-N2-C9-C10 38°; N2 on C9 axial; C14 on C13 axial; N15 on C13 equatorial; C19 on C20 equatorial | 0.077 |